## Bonds broken and formed, computed (isolated molecules, 298.15 K, bond dissociation enthalpies in kJ/mol, ±1.9 kJ/mol)

CC(=C=O)[N+](=O)[O-] + hydrogen fluoride (F) -> fluoromethane (CF) + O=C=C[N+](=O)[O-]; broken C-C in CC(=C=O)[N+](=O)[O-] 429.4, F-H in hydrogen fluoride (F) 570.3; formed C-F in fluoromethane (CF) 461.5, C-H in O=C=C[N+](=O)[O-] 462.6; ΔH 999.7 - 924.1 = 75.6 kJ/mol